Reaction thermochemistry (computed, isolated molecules, 298.15 K, from a machine-learned potential, ±1 kcal/mol):

reaction: heat of reaction (kcal/mol)
- C(#CN1CCCSC1)c1cncc2cn[nH]c12 + ClCl -> Clc1ncc(C#CN2CCCSC2)c2[nH]ncc12 + Cl: -30.1
- C(#CN1CCCSC1)c1cncc2cn[nH]c12 + ClCl -> ClC1CSCN(C#Cc2cncc3cn[nH]c23)C1 + Cl: -30.9
- C(#CN1CCCSC1)c1cncc2cn[nH]c12 + ClCl -> ClC1SCCCN1C#Cc1cncc2cn[nH]c12 + Cl: -26.2
- C(#CN1CCCSC1)c1cncc2cn[nH]c12 + O[N+](=O)[O-] -> O=[N+]([O-])c1ncc2cn[nH]c2c1C#CN1CCCSC1 + O: -25.9